Calculated bond dissociation enthalpies (gas phase, 298.15 K, ±2 kJ/mol)

NCC1CCC(Oc2ccccc2)CC1:

| bond | radicals formed | bond dissociation enthalpy (kJ/mol) |
| --- | --- | --- |
| C-H | NCC1CCC(Oc2cc[c]cc2)CC1 + hydrogen atom, [H] | 476 |
| C-H | NCC1CCC(Oc2c[c]ccc2)CC1 + hydrogen atom, [H] | 470 |
| C-H | NCC1CCC(Oc2[c]cccc2)CC1 + hydrogen atom, [H] | 469 |
| C-O | NCC1CCC([O])CC1 + phenyl radical, [c]1ccccc1 | 426 |
| C-H | NCC1C[CH]C(Oc2ccccc2)CC1 + hydrogen atom, [H] | 416 |
| N-H | [NH]CC1CCC(Oc2ccccc2)CC1 + hydrogen atom, [H] | 415 |
| C-H | NCC1[CH]CC(Oc2ccccc2)CC1 + hydrogen atom, [H] | 414 |
| C-H | NC[C]1CCC(Oc2ccccc2)CC1 + hydrogen atom, [H] | 409 |
| C-H | NCC1CC[C](Oc2ccccc2)CC1 + hydrogen atom, [H] | 401 |
| C-H | N[CH]C1CCC(Oc2ccccc2)CC1 + hydrogen atom, [H] | 386 |
| C-N | amino radical, [NH2] + [CH2]C1CCC(Oc2ccccc2)CC1 | 359 |
| C-C | [CH2]N + [CH]1CCC(Oc2ccccc2)CC1 | 342 |
| C-O | NCC1CC[CH]CC1 + phenoxy radical, [O]c1ccccc1 | 287 |

NCC1CCC(S)CC1:

| bond | radicals formed | bond dissociation enthalpy (kJ/mol) |
| --- | --- | --- |
| N-H | [NH]CC1CCC(S)CC1 + hydrogen atom, [H] | 415 |
| C-H | NCC1[CH]CC(S)CC1 + hydrogen atom, [H] | 414 |
| C-H | NCC1C[CH]C(S)CC1 + hydrogen atom, [H] | 413 |
| C-H | NC[C]1CCC(S)CC1 + hydrogen atom, [H] | 408 |
| C-H | NCC1CC[C](S)CC1 + hydrogen atom, [H] | 391 |
| C-H | N[CH]C1CCC(S)CC1 + hydrogen atom, [H] | 387 |
| S-H | NCC1CCC([S])CC1 + hydrogen atom, [H] | 367 |
| C-N | amino radical, [NH2] + [CH2]C1CCC(S)CC1 | 359 |
| C-C | [CH2]N + SC1CC[CH]CC1 | 341 |
| C-S | NCC1CC[CH]CC1 + sulfanyl radical, [SH] | 315 |